Conformers (computed, gas phase, atoms numbered as in the SMILES, hydrogens last, from a machine-learned potential, ±0.4 kJ/mol):

**CS[C@@]1(O[C@H]2CCNCN2)C[C@@H](C)C1**

conformer	shape	ΔE (kJ/mol)
1	C1-S2-C3-O4 -62°; S2-C3-O4-C5 -71°; C3-O4-C5-C6 135°; O4 on C5 equatorial	0.00
2	C1-S2-C3-O4 -62°; S2-C3-O4-C5 -71°; C3-O4-C5-C6 135°; O4 on C5 equatorial	1.15
3	C1-S2-C3-O4 58°; S2-C3-O4-C5 59°; C3-O4-C5-C6 125°; O4 on C5 equatorial	5.33
4	C1-S2-C3-O4 63°; S2-C3-O4-C5 63°; C3-O4-C5-C6 138°; O4 on C5 equatorial	13.46
5	C1-S2-C3-O4 67°; S2-C3-O4-C5 92°; C3-O4-C5-C6 -172°; O4 on C5 equatorial	13.59

**C#Cc1cccc(C(=O)CC(C)(C)C)c1**

conformer	shape	ΔE (kJ/mol)
1	C6-C7-C8-O9 0°; C7-C8-C10-C11 180°; C8-C10-C11-C12 180°	0.00
2	C6-C7-C8-O9 -7°; C7-C8-C10-C11 -96°; C8-C10-C11-C12 -61°	0.64
3	C6-C7-C8-O9 180°; C7-C8-C10-C11 180°; C8-C10-C11-C12 -180°	1.12
4	C6-C7-C8-O9 174°; C7-C8-C10-C11 -97°; C8-C10-C11-C12 58°	2.03

**Cc1ccc([C@H](O)CC(=O)CF)cc1**

conformer	shape	ΔE (kJ/mol)
1	C4-C5-C6-O7 28°; C5-C6-O7-H21 175°; C5-C6-C8-C9 -179°; C6-C8-C9-O10 -4°; C8-C9-C11-F12 -4°; hydrogen bond O7-H···O10 2.10 Å	0.00
2	C4-C5-C6-O7 16°; C5-C6-O7-H21 -85°; C5-C6-C8-C9 57°; C6-C8-C9-O10 66°; C8-C9-C11-F12 -24°; hydrogen bond O7-H···O10 2.05 Å	3.80
3	C4-C5-C6-O7 -140°; C5-C6-O7-H21 52°; C5-C6-C8-C9 -74°; C6-C8-C9-O10 -11°; C8-C9-C11-F12 3°	6.06
4	C4-C5-C6-O7 -155°; C5-C6-O7-H21 177°; C5-C6-C8-C9 -177°; C6-C8-C9-O10 -12°; C8-C9-C11-F12 175°; hydrogen bond O7-H···O10 2.07 Å	6.77
5	C4-C5-C6-O7 -160°; C5-C6-O7-H21 -87°; C5-C6-C8-C9 60°; C6-C8-C9-O10 63°; C8-C9-C11-F12 179°; hydrogen bond O7-H···O10 2.02 Å	6.87

**N#C[C@]1(C(F)F)CC[C@H](Cc2nn[nH]n2)[C@H](N)[C@H]2CNC[C@H]21**

conformer	shape	ΔE (kJ/mol)
1	C2-C3-C4-F5 -180°; C8-C9-C10-C11 63°; C9-C10-C11-N12 41°; C9-C16-N17-H33 -85°	0.00
2	C2-C3-C4-F5 -54°; C8-C9-C10-C11 168°; C9-C10-C11-N12 108°; C9-C16-N17-H33 152°	0.89
3	C2-C3-C4-F5 71°; C8-C9-C10-C11 64°; C9-C10-C11-N12 -117°; C9-C16-N17-H33 159°	1.54
4	C2-C3-C4-F5 60°; C8-C9-C10-C11 164°; C9-C10-C11-N12 83°; C9-C16-N17-H33 -90°	2.51
5	C2-C3-C4-F5 -55°; C8-C9-C10-C11 179°; C9-C10-C11-N12 -68°; C9-C16-N17-H33 68°	3.29